Effects of one substituent, calculated (isolated molecules, 298.15 K, from a machine-learned potential, ±0.02 eV)

**Bond dissociation enthalpy**

substituent,molecule,product,bond dissociation enthalpy (eV)
bromo,ON1CCC(Br)CC1,ON1[CH]CC(Br)CC1 + [H],4.119
methylsulfonyl,CS(=O)(=O)C1CCN(O)CC1,CS(=O)(=O)C1C[CH]N(O)CC1 + [H],4.124
isopropyl,CC(C)C1CCN(O)CC1,CC(C)C1C[CH]N(O)CC1 + [H],4.125
amino,NC1CCN(O)CC1,NC1C[CH]N(O)CC1 + [H],4.126
ethyl,CCC1CCN(O)CC1,CCC1C[CH]N(O)CC1 + [H],4.126
mercapto,ON1CCC(S)CC1,ON1[CH]CC(S)CC1 + [H],4.126
ethynyl,C#CC1CCN(O)CC1,C#CC1C[CH]N(O)CC1 + [H],4.128
hydroxymethyl,OCC1CCN(O)CC1,OCC1C[CH]N(O)CC1 + [H],4.128
methyl,CC1CCN(O)CC1,CC1C[CH]N(O)CC1 + [H],4.129
hydroxy,OC1CCN(O)CC1,OC1C[CH]N(O)CC1 + [H],4.130
nitro,O=[N+]([O-])C1CCN(O)CC1,O=[N+]([O-])C1C[CH]N(O)CC1 + [H],4.132
acetyl,CC(=O)C1CCN(O)CC1,CC(=O)C1C[CH]N(O)CC1 + [H],4.134

**Proton affinity**

substituent,molecule,product,proton affinity (eV)
chloro,O=S(=O)(CCO)NCCl,O=S(=[OH+])(CCO)NCCl,8.575
hydroxy,O=S(=O)(CCO)NCO,O=S(=[OH+])(CCO)NCO,8.603
carboxy,O=C(O)CNS(=O)(=O)CCO,O=C(O)CNS(=O)(=[OH+])CCO,8.678
ethynyl,C#CCNS(=O)(=O)CCO,C#CCNS(=O)(=[OH+])CCO,8.687
methoxy,COCNS(=O)(=O)CCO,COCNS(=O)(=[OH+])CCO,8.712
methylsulfonyl,CS(=O)(=O)CNS(=O)(=O)CCO,CS(=O)(=O)CNS(=O)(=[OH+])CCO,8.741
methylthio,CSCNS(=O)(=O)CCO,CSCNS(=O)(=[OH+])CCO,8.790
methyl,CCNS(=O)(=O)CCO,CCNS(=O)(=[OH+])CCO,8.808
vinyl,C=CCNS(=O)(=O)CCO,C=CCNS(=O)(=[OH+])CCO,8.824
phenyl,O=S(=O)(CCO)NCc1ccccc1,O=S(=[OH+])(CCO)NCc1ccccc1,8.896
acetyl,CC(=O)CNS(=O)(=O)CCO,CC(=O)CNS(=O)(=[OH+])CCO,8.900
tert-butyl,CC(C)(C)CNS(=O)(=O)CCO,CC(C)(C)CNS(=O)(=[OH+])CCO,8.907